Calculated geometry and vibrations of O=P(O)(O)/C=C\CO, C3H7O4P (isolated molecules, Å, at the energy minimum):

15
C3H7O4P
H -0.500 -0.550 2.490
H 3.089 0.229 -1.583
C -0.425 -0.354 1.425
H -0.450 1.600 -1.167
O 0.516 1.670 -1.175
H 1.621 0.035 1.587
P 1.113 0.253 -0.805
H -2.474 0.117 1.200
O -1.696 -0.030 -0.652
O 0.717 -0.842 -1.700
H -2.059 -1.523 0.739
H -1.164 -0.645 -1.181
C -1.723 -0.482 0.685
C 0.770 -0.032 0.922
O 2.665 0.554 -0.784

Vibrational wavenumbers, cm⁻¹: 89, 130, 161, 192, 225, 241, 344, 380, 421, 461, 478, 561, 667, 689, 720, 804, 890, 907, 963, 972, 1027, 1039, 1099, 1113, 1208, 1250, 1281, 1393, 1405, 1450, 1492, 1676, 3018, 3082, 3146, 3184, 3646, 3726, 3851
Zero-point energy: 3.061 eV
Entropy at 298.15 K (vibrations below 60 cm^-1 counted as 60): 383.0 J/(mol K)
Rotational constants (GHz): 3.072, 1.391, 1.224